Tautomers (computed, isolated molecules, 298.15 K, ±0.5 kcal/mol)

tautomer A: tautomer B | ΔH (A to B) (kcal/mol) | ΔG (A to B) (kcal/mol)
N#Cc1ccc(N=C(CCl)C(O)O)cc1: N#Cc1ccc(NC(CCl)C(=O)O)cc1 | -21.6 | -21.1
N#Cc1ccc(NC(=CCl)C(O)O)cc1: N#Cc1ccc(NC(CCl)C(=O)O)cc1 | -25.4 | -25.4
N#Cc1ccc(NC(CCl)=C(O)O)cc1: N#Cc1ccc(NC(CCl)C(=O)O)cc1 | -17.7 | -17.4
N=C(O)C(N)=C(O)O: NC(=O)C(N)C(=O)O | -22.0 | -22.5
NC(=O)C(N)=C(O)O: NC(=O)C(N)C(=O)O | -10.7 | -10.4
N=C(C(N)=O)C(O)O: NC(=O)C(N)C(=O)O | -23.4 | -22.9
N=C(C(=O)O)C(N)O: NC(=O)C(N)C(=O)O | -23.5 | -23.6
N=C(O)C(NC1CC1)=C(O)O: NC(=O)C(NC1CC1)C(=O)O | -22.2 | -22.6
N=C(O)C(NC1CC1)C(=O)O: NC(=O)C(NC1CC1)C(=O)O | -12.8 | -13.2
NC(=O)C(NC1CC1)=C(O)O: NC(=O)C(NC1CC1)C(=O)O | -11.0 | -11.1
NC(O)=C(NC1CC1)C(=O)O: NC(=O)C(NC1CC1)C(=O)O | -9.6 | -9.5